A relaxed molecule, calculated positions (Å). Atoms in the order of the SMILES, hydrogens last

## C#CC/C(S)=N\O

Bonds of each atom but hydrogen, with their lengths:
C1: C2 1.21, H8 1.07
C2: C1 1.21, C3 1.46
C3: C2 1.46, C4 1.50, H9 1.09, H10 1.08
C4: C3 1.50, S5 1.75, N6 1.28
S5: C4 1.75, H11 1.34
N6: C4 1.28, O7 1.41
O7: N6 1.41, H12 0.95

Angles: C1–C2–C3 180°, C2–C3–C4 114°, C3–C4–S5 122°, C3–C4–N6 124°, S5–C4–N6 114°, C4–N6–O7 112°

C4=N6 E: S5 and O7 on opposite sides

atom x y z
C1 1.69 1.07 1.81
C2 1.18 0.41 0.94
C3 0.56 -0.39 -0.11
C4 -0.92 -0.17 -0.27
S5 -1.96 0.17 1.10
N6 -1.54 -0.31 -1.38
O7 -0.67 -0.72 -2.41
H8 2.15 1.66 2.57
H9 0.72 -1.45 0.10
H10 1.04 -0.18 -1.06
H11 -0.98 0.66 1.87
H12 -1.26 -0.74 -3.16